Conformers (calculated, isolated molecules, atoms numbered as in the SMILES, hydrogens last, machine-learned potential, ±0.4 kJ/mol)

O=C(CCc1ccccc1)Nc1cccc(O)c1

| conformer | shape | energy above the lowest (kJ/mol) |
| --- | --- | --- |
| 1 | O1-C2-C3-C4 -85°; C2-C3-C4-C5 -63°; C3-C4-C5-C6 95°; O1-C2-N11-C12 11°; C2-N11-C12-C13 158° | 0.0 |
| 2 | O1-C2-C3-C4 -88°; C2-C3-C4-C5 -63°; C3-C4-C5-C6 -77°; O1-C2-N11-C12 10°; C2-N11-C12-C13 157° | 0.1 |
| 3 | O1-C2-C3-C4 87°; C2-C3-C4-C5 63°; C3-C4-C5-C6 76°; O1-C2-N11-C12 -10°; C2-N11-C12-C13 -154° | 4.2 |

NNc1c(S)ccc2c1N(/C=N/c1nnno1)CCCC2

| conformer | shape | energy above the lowest (kJ/mol) |
| --- | --- | --- |
| 1 | H22-N1-N2-C3 94°; N1-N2-C3-C4 -129°; C3-C4-S5-H25 -78°; C9-N10-C11-N12 -174°; C11-N12-C13-N14 13° | 0.0 |
| 2 | H22-N1-N2-C3 80°; N1-N2-C3-C4 -75°; C3-C4-S5-H25 -26°; C9-N10-C11-N12 -176°; C11-N12-C13-N14 2° | 5.3 |
| 3 | H22-N1-N2-C3 167°; N1-N2-C3-C4 -63°; C3-C4-S5-H25 35°; C9-N10-C11-N12 7°; C11-N12-C13-N14 19° | 5.6 |
| 4 | H22-N1-N2-C3 -26°; N1-N2-C3-C4 129°; C3-C4-S5-H25 73°; C9-N10-C11-N12 175°; C11-N12-C13-N14 171° | 10.8 |
| 5 | H22-N1-N2-C3 76°; N1-N2-C3-C4 63°; C3-C4-S5-H25 -34°; C9-N10-C11-N12 -7°; C11-N12-C13-N14 157° | 12.2 |

NNc1c(S)ccc2c1N(/C=N\c1nnno1)CCCC2

| conformer | shape | energy above the lowest (kJ/mol) |
| --- | --- | --- |
| 1 | H22-N1-N2-C3 150°; N1-N2-C3-C4 135°; C3-C4-S5-H25 78°; C9-N10-C11-N12 -9°; C11-N12-C13-N14 -61° | 0.0 |
| 2 | H22-N1-N2-C3 -85°; N1-N2-C3-C4 -131°; C3-C4-S5-H25 76°; C9-N10-C11-N12 7°; C11-N12-C13-N14 87°; hydrogen bond N1-H···N14 2.18 Å | 5.7 |
| 3 | H22-N1-N2-C3 -78°; N1-N2-C3-C4 -56°; C3-C4-S5-H25 33°; C9-N10-C11-N12 -4°; C11-N12-C13-N14 -61° | 7.2 |
| 4 | H22-N1-N2-C3 83°; N1-N2-C3-C4 141°; C3-C4-S5-H25 75°; C9-N10-C11-N12 -5°; C11-N12-C13-N14 90° | 13.3 |
| 5 | H22-N1-N2-C3 -94°; N1-N2-C3-C4 -120°; C3-C4-S5-H25 72°; C9-N10-C11-N12 -178°; C11-N12-C13-N14 41° | 22.4 |

CC(=O)C[C@H]1CC[C@H](c2cccs2)CC1

| conformer | shape | energy above the lowest (kJ/mol) |
| --- | --- | --- |
| 1 | C1-C2-C4-C5 169°; C2-C4-C5-C6 168°; C7-C8-C9-C10 118°; C4 on C5 equatorial; C9 on C8 equatorial | 0.0 |
| 2 | C1-C2-C4-C5 -62°; C2-C4-C5-C6 180°; C7-C8-C9-C10 115°; C4 on C5 equatorial; C9 on C8 equatorial | 2.8 |
| 3 | C1-C2-C4-C5 -180°; C2-C4-C5-C6 -63°; C7-C8-C9-C10 119°; C4 on C5 equatorial; C9 on C8 equatorial | 5.7 |
| 4 | C1-C2-C4-C5 90°; C2-C4-C5-C6 -65°; C7-C8-C9-C10 118°; C4 on C5 equatorial; C9 on C8 equatorial | 11.8 |
| 5 | C1-C2-C4-C5 -75°; C2-C4-C5-C6 -49°; C7-C8-C9-C10 -20°; C4 on C5 equatorial; C9 on C8 equatorial | 13.7 |